Heats of reaction (computed, isolated molecules, 298.15 K, ±0.03 eV):

reaction: type, heat of reaction (eV), ΔG (eV), log10 K
- CC(=O)OCC#CCC(C)(C)C + [H][H] → CC(=O)OCC=CCC(C)(C)C: hydrogenation of the C#C bond to C=C, -1.747, -1.344, 22.7
- CC(=O)OCC#CCC(C)(C)C + ClCl → CC(=O)OCC#CC(Cl)C(C)(C)C + Cl: chlorination of a saturated carbon, -1.175, -1.139, 19.3
- CC(=O)OCC#CCC(C)(C)C + O → CC(=O)O + CC(C)(C)CC#CCO: hydrolysis of the C(=O)-O bond, 0.159, 0.062, -1.0
- CC(=O)OCC#CCC(C)(C)C + ClCl → CC(C)(C)CC#CCOC(=O)CCl + Cl: chlorination of a saturated carbon, -0.998, -0.950, 16.1
- CC(=O)OCC#CCC(C)(C)C + C → CC + CC(=O)OCC#CCC(C)C: exchange of groups with methane, 0.265, 0.186, -3.1
- CC(=O)OCC#CCC(C)(C)C + C → CC + CC(C)(C)CC#CCOC=O: exchange of groups with methane, 0.439, 0.424, -7.2